**Conformers, computed (isolated molecules, atoms numbered as in the SMILES, hydrogens last, from a machine-learned potential, ±0.004 eV)**

ONC1(CNC(F)(F)F)CCNCC1

conformer: shape | relative energy (eV)
1: H15-O1-N2-C3 128°; O1-N2-C3-C4 45°; N2-C3-C4-N5 44°; C3-C4-N5-C6 147°; C4-N5-C6-F7 55°; N2 on C3 axial; C4 on C3 equatorial | 0.000
2: H15-O1-N2-C3 -125°; O1-N2-C3-C4 -44°; N2-C3-C4-N5 -44°; C3-C4-N5-C6 -147°; C4-N5-C6-F7 -175°; N2 on C3 equatorial; C4 on C3 axial | 0.038
3: H15-O1-N2-C3 -135°; O1-N2-C3-C4 66°; N2-C3-C4-N5 -85°; C3-C4-N5-C6 -178°; C4-N5-C6-F7 -58°; N2 on C3 equatorial; C4 on C3 axial; hydrogen bond N5-H···O1 2.18 Å | 0.108
4: H15-O1-N2-C3 123°; O1-N2-C3-C4 174°; N2-C3-C4-N5 53°; C3-C4-N5-C6 117°; C4-N5-C6-F7 -179°; N2 on C3 equatorial; C4 on C3 axial | 0.129
5: H15-O1-N2-C3 125°; O1-N2-C3-C4 60°; N2-C3-C4-N5 -66°; C3-C4-N5-C6 -112°; C4-N5-C6-F7 178°; N2 on C3 axial; C4 on C3 equatorial; hydrogen bond N5-H···O1 2.05 Å | 0.152

OC[C@@H](CCc1ccccc1)C(F)(F)F

1: H16-O1-C2-C3 63°; O1-C2-C3-C4 158°; C2-C3-C4-C5 -72°; C3-C4-C5-C6 -58°; C4-C5-C6-C7 104° | 0.000
2: H16-O1-C2-C3 -66°; O1-C2-C3-C4 -49°; C2-C3-C4-C5 -156°; C3-C4-C5-C6 56°; C4-C5-C6-C7 71° | 0.012
3: H16-O1-C2-C3 -170°; O1-C2-C3-C4 -47°; C2-C3-C4-C5 -58°; C3-C4-C5-C6 -57°; C4-C5-C6-C7 119° | 0.036
4: H16-O1-C2-C3 62°; O1-C2-C3-C4 72°; C2-C3-C4-C5 -67°; C3-C4-C5-C6 -56°; C4-C5-C6-C7 -55° | 0.043
5: H16-O1-C2-C3 84°; O1-C2-C3-C4 -50°; C2-C3-C4-C5 -64°; C3-C4-C5-C6 79°; C4-C5-C6-C7 60° | 0.044

NCC(=S)OCc1ccc(C(F)(F)F)cc1

1: H17-N1-C2-C3 60°; N1-C2-C3-S4 -102°; C2-C3-O5-C6 -171°; C3-O5-C6-C7 82°; O5-C6-C7-C8 63° | 0.000
2: H17-N1-C2-C3 -57°; N1-C2-C3-S4 -107°; C2-C3-O5-C6 -177°; C3-O5-C6-C7 -180°; O5-C6-C7-C8 46° | 0.013
3: H17-N1-C2-C3 -55°; N1-C2-C3-S4 -141°; C2-C3-O5-C6 179°; C3-O5-C6-C7 176°; O5-C6-C7-C8 -85° | 0.014
4: H17-N1-C2-C3 -55°; N1-C2-C3-S4 -134°; C2-C3-O5-C6 177°; C3-O5-C6-C7 -82°; O5-C6-C7-C8 125° | 0.015
5: H17-N1-C2-C3 66°; N1-C2-C3-S4 138°; C2-C3-O5-C6 179°; C3-O5-C6-C7 -177°; O5-C6-C7-C8 68° | 0.052

O=C1N[C@@H](Br)[C@@H]1[C@@H]1CO1

conformer: shape; relative energy (eV)
1: C4-C6-C7-C8 43°; 0.000
2: C4-C6-C7-C8 156°; 0.041

15
O=C1N[C@@H](Br)[C@@H]1[C@@H]1CO1 conformer 1, 0.000 eV
O 1.051 0.774 2.533
C 0.560 0.901 1.450
N -0.412 1.734 0.947
C -0.418 1.170 -0.370
Br 0.093 2.408 -1.794
C 0.700 0.205 0.079
C 0.371 -1.256 0.076
C -0.371 -1.872 -1.020
O -1.009 -1.583 0.231
H -0.982 2.449 1.367
H -1.355 0.728 -0.686
H 1.660 0.399 -0.395
H 1.042 -1.874 0.662
H -0.238 -2.925 -1.229
H -0.693 -1.257 -1.851

15
O=C1N[C@@H](Br)[C@@H]1[C@@H]1CO1 conformer 2, 0.041 eV
O 0.704 0.697 2.387
C 0.011 0.760 1.415
N -1.291 1.168 1.213
C -1.284 0.959 -0.207
Br -1.413 2.595 -1.262
C 0.150 0.391 -0.079
C 0.297 -1.071 -0.348
C 1.578 -1.635 -0.762
O 0.525 -1.432 -1.709
H -1.942 1.657 1.806
H -2.054 0.304 -0.597
H 0.897 0.973 -0.613
H -0.404 -1.718 0.171
H 2.429 -0.977 -0.877
H 1.797 -2.670 -0.538

O=C1N[C@@H](Br)[C@@H]1[C@H]1CO1

1: C4-C6-C7-C8 -125°; 0.000
2: C4-C6-C7-C8 -27°; 0.088
3: C4-C6-C7-C8 97°; 0.127

15
O=C1N[C@@H](Br)[C@@H]1[C@H]1CO1 conformer 1, 0.000 eV
O 0.646 -0.393 2.234
C 0.418 0.313 1.294
N -0.183 1.541 1.167
C -0.113 1.590 -0.262
Br 0.914 3.086 -0.979
C 0.630 0.231 -0.233
C -0.059 -0.894 -0.937
C -0.362 -2.152 -0.255
O -1.383 -1.168 -0.479
H -0.628 2.149 1.833
H -1.065 1.610 -0.781
H 1.676 0.313 -0.521
H 0.047 -0.905 -2.016
H -0.067 -2.268 0.779
H -0.469 -3.053 -0.844

15
O=C1N[C@@H](Br)[C@@H]1[C@H]1CO1 conformer 2, 0.088 eV
O -1.445 1.310 1.839
C -0.945 1.061 0.781
N -1.448 0.972 -0.500
C -0.183 0.707 -1.125
Br 0.472 2.157 -2.258
C 0.461 0.669 0.276
C 0.949 -0.664 0.765
C 0.367 -1.924 0.314
O 1.635 -1.478 -0.185
H -2.326 1.271 -0.894
H -0.121 -0.180 -1.742
H 1.207 1.446 0.426
H 1.407 -0.643 1.748
H 0.410 -2.789 0.962
H -0.440 -1.916 -0.409

15
O=C1N[C@@H](Br)[C@@H]1[C@H]1CO1 conformer 3, 0.127 eV
O -0.938 -2.436 -1.046
C -0.495 -1.327 -1.084
N 0.259 -0.653 -2.026
C 0.338 0.573 -1.292
Br -0.561 2.094 -2.129
C -0.462 -0.097 -0.149
C 0.278 -0.263 1.141
C 0.109 0.709 2.222
O -0.514 -0.576 2.280
H 0.538 -0.884 -2.965
H 1.337 0.930 -1.065
H -1.441 0.344 0.019
H 1.211 -0.814 1.085
H -0.570 1.540 2.079
H 0.912 0.861 2.931

O=C1N[C@@H](Br)[C@H]1[C@H]1CO1

1: C4-C6-C7-C8 -160°; 0.000
2: C4-C6-C7-C8 103°; 0.046
3: C4-C6-C7-C8 -36°; 0.174

15
O=C1N[C@@H](Br)[C@H]1[C@H]1CO1 conformer 1, 0.000 eV
O -2.225 0.151 1.251
C -1.283 0.653 0.709
N -0.721 1.908 0.773
C 0.362 1.630 -0.125
Br 2.128 1.714 0.702
C -0.234 0.210 -0.334
C 0.577 -0.995 0.003
C 0.233 -2.289 -0.582
O 1.348 -1.536 -1.069
H -0.919 2.712 1.347
H 0.434 2.271 -0.995
H -0.668 0.100 -1.327
H 1.088 -0.981 0.958
H -0.607 -2.355 -1.262
H 0.489 -3.193 -0.048

15
O=C1N[C@@H](Br)[C@H]1[C@H]1CO1 conformer 2, 0.046 eV
O -0.181 0.034 2.398
C -0.522 -0.343 1.317
N -1.764 -0.571 0.759
C -1.278 -0.889 -0.548
Br -1.762 0.424 -1.919
C 0.167 -0.776 0.005
C 1.124 0.178 -0.650
C 1.468 1.471 -0.064
O 2.357 0.351 0.037
H -2.696 -0.373 1.086
H -1.594 -1.840 -0.959
H 0.635 -1.756 0.103
H 1.221 0.058 -1.723
H 1.812 2.265 -0.714
H 1.013 1.768 0.872

15
O=C1N[C@@H](Br)[C@H]1[C@H]1CO1 conformer 3, 0.174 eV
O 0.563 1.795 2.074
C 0.820 0.974 1.243
N 1.758 -0.028 1.166
C 1.346 -0.525 -0.115
Br 0.789 -2.396 -0.081
C 0.296 0.624 -0.167
C -1.189 0.471 -0.287
C -1.873 -0.560 -1.063
O -1.826 -0.614 0.368
H 2.434 -0.380 1.824
H 2.103 -0.498 -0.890
H 0.619 1.385 -0.881
H -1.697 1.421 -0.152
H -2.849 -0.344 -1.477
H -1.294 -1.326 -1.562